Calculated positions (bohr), relaxed molecules. Atoms in the order of the SMILES, hydrogens last

CS[C@@H]1C(=O)NC(=O)[C@@H]1O

C1: at (0.681, 1.083, 4.996)
S2: at (-1.297, 1.723, 2.296)
C3: at (-0.593, -1.062, 0.427)
C4: at (2.182, -0.993, -0.327)
O5: at (3.982, -1.610, 0.917)
N6: at (2.303, 0.005, -2.757)
C7: at (-0.034, 0.432, -3.807)
O8: at (-0.516, 1.600, -5.700)
C9: at (-1.957, -0.881, -2.119)
O10: at (-4.260, 0.399, -2.065)
H11: at (0.327, 2.615, 6.319)
H12: at (2.669, 1.043, 4.497)
H13: at (0.145, -0.698, 5.874)
H14: at (-1.019, -2.763, 1.498)
H15: at (3.940, 0.554, -3.562)
H16: at (-2.191, -2.801, -2.869)
H17: at (-4.365, 1.353, -3.615)

Double bonds: C4=O5, C7=O8

Angles: C1–S2–C3 99°, S2–C3–C4 109°, S2–C3–C9 109°, C4–C3–C9 103°, C3–C4–O5 128°, C3–C4–N6 107°, O5–C4–N6 125°, C4–N6–C7 113°, N6–C7–O8 128°, N6–C7–C9 107°, O8–C7–C9 126°, C3–C9–C7 103°, C3–C9–O10 115°, C7–C9–O10 112°

C=C(C)/C=C/N(C)CC(N)=O

C1: at (3.446, 5.355, 2.217)
C2: at (3.205, 2.917, 1.558)
C3: at (5.045, 0.968, 2.486)
C4: at (1.129, 2.112, -0.066)
C5: at (0.796, -0.299, -0.835)
N6: at (-1.041, -1.161, -2.470)
C7: at (-2.880, 0.629, -3.405)
C8: at (-1.899, -3.732, -2.154)
C9: at (-3.784, -4.218, -0.016)
N10: at (-3.810, -2.481, 1.869)
O11: at (-5.137, -6.073, -0.045)
H12: at (4.966, 5.980, 3.428)
H13: at (2.123, 6.765, 1.552)
H14: at (6.002, 0.041, 0.911)
H15: at (6.470, 1.835, 3.686)
H16: at (4.089, -0.499, 3.575)
H17: at (-0.157, 3.574, -0.696)
H18: at (2.060, -1.771, -0.183)
H19: at (-4.079, 1.405, -1.905)
H20: at (-4.082, -0.316, -4.779)
H21: at (-1.911, 2.186, -4.338)
H22: at (-2.794, -4.392, -3.882)
H23: at (-0.270, -4.947, -1.803)
H24: at (-4.925, -2.824, 3.365)
H25: at (-2.562, -1.051, 1.933)

Double bonds: C1=C2, C4=C5, C9=O11

Angles: C1–C2–C3 121°, C1–C2–C4 120°, C3–C2–C4 119°, C2–C4–C5 123°, C4–C5–N6 126°, C5–N6–C7 118°, C5–N6–C8 117°, C7–N6–C8 116°, N6–C8–C9 117°, C8–C9–N10 116°, C8–C9–O11 121°, N10–C9–O11 123°